Calculated conformers (gas phase, atoms numbered as in the SMILES, hydrogens last, ±0.1 kcal/mol)

CS(=O)(=O)N(F)C(=O)O:

conformer	shape	relative energy (kcal/mol)
1	C1-S2-N5-F6 -64°; S2-N5-C7-O8 -132°; N5-C7-O9-H13 -8°; hydrogen bond O9-H···O4 1.84 Å	0.00
2	C1-S2-N5-F6 -153°; S2-N5-C7-O8 -46°; N5-C7-O9-H13 176°	2.17
3	C1-S2-N5-F6 158°; S2-N5-C7-O8 53°; N5-C7-O9-H13 7°	2.44
4	C1-S2-N5-F6 -60°; S2-N5-C7-O8 130°; N5-C7-O9-H13 -179°	2.71
5	C1-S2-N5-F6 142°; S2-N5-C7-O8 -129°; N5-C7-O9-H13 -177°	3.46

CS(=O)(=O)NC(=O)O:

conformer	shape	relative energy (kcal/mol)
1	C1-S2-N5-C6 -68°; S2-N5-C6-O7 15°; N5-C6-O8-H13 -178°	0.00
2	C1-S2-N5-C6 -80°; S2-N5-C6-O7 165°; N5-C6-O8-H13 -8°; hydrogen bond O8-H···O4 1.80 Å	0.68
3	C1-S2-N5-C6 -76°; S2-N5-C6-O7 -164°; N5-C6-O8-H13 -178°	0.98
4	C1-S2-N5-C6 -61°; S2-N5-C6-O7 10°; N5-C6-O8-H13 15°	6.93

C[S@](=O)N(C(=O)O)C(=O)O:

conformer	shape	relative energy (kcal/mol)
1	C1-S2-N4-C5 -82°; S2-N4-C5-O6 6°; N4-C5-O7-H14 -3°; S2-N4-C8-O9 178°; N4-C8-O10-H15 8°; hydrogen bond O7-H···O9 1.63 Å; hydrogen bond O10-H···O3 1.60 Å	0.00
2	C1-S2-N4-C5 -100°; S2-N4-C5-O6 17°; N4-C5-O7-H14 0°; S2-N4-C8-O9 161°; N4-C8-O10-H15 176°; hydrogen bond O7-H···O9 1.69 Å	5.99
3	C1-S2-N4-C5 -129°; S2-N4-C5-O6 -168°; N4-C5-O7-H14 -179°; S2-N4-C8-O9 -15°; N4-C8-O10-H15 1°; hydrogen bond O10-H···O6 1.65 Å	6.51

C[S@](=O)N(C(=O)O)C(C)(C)C:

conformer	shape	relative energy (kcal/mol)
1	C1-S2-N4-C5 59°; S2-N4-C5-O6 -157°; N4-C5-O7-H15 10°; S2-N4-C8-C9 -18°; hydrogen bond O7-H···O3 1.71 Å	0.00
2	C1-S2-N4-C5 81°; S2-N4-C5-O6 141°; N4-C5-O7-H15 173°; S2-N4-C8-C9 -80°	3.26
3	C1-S2-N4-C5 67°; S2-N4-C5-O6 -27°; N4-C5-O7-H15 179°; S2-N4-C8-C9 30°	4.99